# Enthalpies of isomers of C9H18O (calculated, isolated molecules, 298.15 K, ±1.9 kJ/mol)

isomer: relative enthalpy (kJ/mol)
CC(C)C1(O)CCCCC1: 0.0
CC(=O)[C@H](C)CCC(C)C: 14.7
CC(C)(C)[C@H]1CCC[C@@H]1O: 21.1
CC(C)[C@H](O)C1CCCC1: 29.0
CC(C)(C)CCCCC=O: 39.3
CC[C@H]1CO[C@@H](C(C)C)C1: 46.1
CO[C@H]1CC[C@H](C(C)C)C1: 67.4
CCOC1CCCCCC1: 70.3
COC1CCCCCCC1: 100.4
C=C(C)COCC(C)(C)C: 105.6
CC(C)C[C@H](O)CC1CC1: 110.3
COCCCCC1CCC1: 164.7